Calculated bond lengths and angles (isolated molecules, atoms numbered as in the SMILES, hydrogens last)

Cc1ccc(C[C@@H](N)B(O)O)cc1:

bond: length (Å)
C1-C2: 1.503
C2:C3: 1.393
C3:C4: 1.391
C4:C5: 1.395
C5-C6: 1.505
C6-C7: 1.540
C7-N8: 1.474
C7-B9: 1.588
B9-O10: 1.364
B9-O11: 1.357
C5:C12: 1.396
C12:C13: 1.390
C13:C2: 1.395

angle: value (degrees)
C1-C2-C3: 121.0
C1-C2-C13: 121.0
C3-C2-C13: 117.9
C2-C3-C4: 120.9
C3-C4-C5: 121.2
C4-C5-C6: 120.9
C4-C5-C12: 117.9
C6-C5-C12: 121.1
C5-C6-C7: 112.5
C6-C7-N8: 114.7
C6-C7-B9: 115.1
N8-C7-B9: 108.0
C7-B9-O10: 120.3
C7-B9-O11: 119.4

N#C[C@@H](N)CBr:

bond: length (Å)
N1#C2: 1.156
C2-C3: 1.481
C3-N4: 1.449
C3-C5: 1.519
C5-Br6: 1.940

angle: value (degrees)
N1-C2-C3: 177.9
C2-C3-N4: 114.2
C2-C3-C5: 110.8
N4-C3-C5: 110.6
C3-C5-Br6: 111.7

N#C[C@@H](N)CCO:

bond: length (Å)
N1#C2: 1.157
C2-C3: 1.478
C3-N4: 1.463
C3-C5: 1.528
C5-C6: 1.522
C6-O7: 1.411

angle: value (degrees)
N1-C2-C3: 178.3
C2-C3-N4: 112.6
C2-C3-C5: 110.1
N4-C3-C5: 110.8
C3-C5-C6: 112.5
C5-C6-O7: 113.4